Reaction enthalpies from bond strengths, calculated (isolated molecules, 298.15 K, bond dissociation enthalpies in kJ/mol, ±2 kJ/mol)

C=CCc1cccc(C)c1 + F -> Cc1cccc(CF)c1 + C=C: ΔH 63 kJ/mol
  broken: C-C in C=CCc1cccc(C)c1 369, F-H in F 570
  formed: C-F in Cc1cccc(CF)c1 414, C-H in C=C 462